Enthalpies of homolysis (computed, isolated molecules, 298.15 K, from a machine-learned potential, ±2 kJ/mol)

CCC(=O)N(C)CN:

| bond | radicals formed | enthalpy of homolysis (kJ/mol) |
| --- | --- | --- |
| C-C | [CH3] + [CH2]C(=O)N(C)CN | 363 |
| C-C | [CH2]C + CN([C]=O)CN | 356 |
| C-N | CC[C]=O + C[N]CN | 376 |
| C-N | CCC(=O)[N]CN + [CH3] | 370 |
| C-N | CCC(=O)[N]C + [CH2]N | 357 |
| C-N | [CH2]N(C)C(=O)CC + [NH2] | 336 |
| C-H | [CH2]CC(=O)N(C)CN + [H] | 425 |
| C-H | C[CH]C(=O)N(C)CN + [H] | 392 |
| C-H | [CH2]N(CN)C(=O)CC + [H] | 381 |
| C-H | CCC(=O)N(C)[CH]N + [H] | 389 |
| N-H | CCC(=O)N(C)C[NH] + [H] | 424 |

CCC(=O)N(C)CS:

| bond | radicals formed | enthalpy of homolysis (kJ/mol) |
| --- | --- | --- |
| C-C | [CH3] + [CH2]C(=O)N(C)CS | 364 |
| C-C | [CH2]C + CN([C]=O)CS | 362 |
| C-N | CC[C]=O + C[N]CS | 383 |
| C-N | CCC(=O)[N]CS + [CH3] | 374 |
| C-N | CCC(=O)[N]C + [CH2]S | 356 |
| C-S | [CH2]N(C)C(=O)CC + [SH] | 285 |
| C-H | [CH2]CC(=O)N(C)CS + [H] | 426 |
| C-H | C[CH]C(=O)N(C)CS + [H] | 394 |
| C-H | [CH2]N(CS)C(=O)CC + [H] | 395 |
| C-H | CCC(=O)N(C)[CH]S + [H] | 391 |
| S-H | CCC(=O)N(C)C[S] + [H] | 370 |

CCCC(=O)N(C)CF:

| bond | radicals formed | enthalpy of homolysis (kJ/mol) |
| --- | --- | --- |
| C-C | [CH3] + [CH2]CC(=O)N(C)CF | 376 |
| C-C | [CH2]C + [CH2]C(=O)N(C)CF | 359 |
| C-C | [CH2]CC + CN([C]=O)CF | 361 |
| C-N | CCC[C]=O + C[N]CF | 384 |
| C-N | CCCC(=O)[N]CF + [CH3] | 384 |
| C-N | CCCC(=O)[N]C + [CH2]F | 400 |
| C-F | [CH2]N(C)C(=O)CCC + [F] | 460 |
| C-H | [CH2]CCC(=O)N(C)CF + [H] | 424 |
| C-H | C[CH]CC(=O)N(C)CF + [H] | 415 |
| C-H | CC[CH]C(=O)N(C)CF + [H] | 397 |
| C-H | [CH2]N(CF)C(=O)CCC + [H] | 399 |
| C-H | CCCC(=O)N(C)[CH]F + [H] | 413 |

CCCC(=O)N(C)CN:

| bond | radicals formed | enthalpy of homolysis (kJ/mol) |
| --- | --- | --- |
| C-C | [CH3] + [CH2]CC(=O)N(C)CN | 375 |
| C-C | [CH2]C + [CH2]C(=O)N(C)CN | 359 |
| C-C | [CH2]CC + CN([C]=O)CN | 357 |
| C-N | CCC[C]=O + C[N]CN | 377 |
| C-N | CCCC(=O)[N]CN + [CH3] | 370 |
| C-N | CCCC(=O)[N]C + [CH2]N | 357 |
| C-N | [CH2]N(C)C(=O)CCC + [NH2] | 343 |
| C-H | [CH2]CCC(=O)N(C)CN + [H] | 423 |
| C-H | C[CH]CC(=O)N(C)CN + [H] | 414 |
| C-H | CC[CH]C(=O)N(C)CN + [H] | 394 |
| C-H | [CH2]N(CN)C(=O)CCC + [H] | 381 |
| C-H | CCCC(=O)N(C)[CH]N + [H] | 386 |
| N-H | CCCC(=O)N(C)C[NH] + [H] | 424 |